Enthalpies of isomers, calculated (gas phase, 298.15 K)

C4H6N2O4 (±0.5 kcal/mol)

| isomer | enthalpy above the lowest of these (kcal/mol) |
| --- | --- |
| COC(=O)[C@@H]1N[C@H]1[N+](=O)[O-] | 0.0 |
| COC(=O)N1C[C@@H]1[N+](=O)[O-] | 1.4 |

C13H18N4S (±0.3 kcal/mol)

| isomer | enthalpy above the lowest of these (kcal/mol) |
| --- | --- |
| C=C[C@@H]1CC[C@@H]2NCCC[C@]12/N=C/c1cnsn1 | 0.0 |
| C=C[C@@H]1CC[C@H]2NCCC[C@@]12/N=C/c1cnsn1 | 0.9 |
| C=C[C@@H]1CC[C@@H]2NCCC[C@]12/N=C\c1cnsn1 | 9.3 |
| C=C[C@@H]1CC[C@H]2NCCC[C@@]12/N=C\c1cnsn1 | 11.1 |

C14H16O2 (±0.3 kcal/mol)

| isomer | enthalpy above the lowest of these (kcal/mol) |
| --- | --- |
| CC(=O)[C@@H]1C=CCC[C@H]1Oc1ccccc1 | 0.0 |
| CC(=O)[C@@H]1C=CCC[C@@H]1Oc1ccccc1 | 0.8 |

C7H15NO (±0.19 kcal/mol)

| isomer | enthalpy above the lowest of these (kcal/mol) |
| --- | --- |
| COC/C=C/CN(C)C | 0.0 |
| COC/C=C\CN(C)C | 1.5 |

C4H8ClN (±0.16 kcal/mol)

| isomer | enthalpy above the lowest of these (kcal/mol) |
| --- | --- |
| C/C(=C\N)CCl | 0.0 |
| C/C(=C/N)CCl | 0.3 |

C7H10BrF3S (±0.2 kcal/mol)

| isomer | enthalpy above the lowest of these (kcal/mol) |
| --- | --- |
| FC(F)(F)[C@@H]1CC[C@H](Br)[C@H](S)C1 | 0.0 |
| FC(F)(F)[C@@H]1CC[C@@H](Br)[C@H](S)C1 | 0.1 |
| FC(F)(F)[C@@H]1CC[C@H](Br)[C@@H](S)C1 | 0.3 |
| FC(F)(F)[C@@H]1CC[C@@H](Br)[C@@H](S)C1 | 0.6 |

C11H15NO5 (±0.7 kcal/mol)

| isomer | enthalpy above the lowest of these (kcal/mol) |
| --- | --- |
| COc1ccc(C(C[N+](=O)[O-])(OC)OC)cc1 | 0.0 |
| COCC(OC)(OC)c1ccc([N+](=O)[O-])cc1 | 3.0 |

C7H10O (±0.18 kcal/mol)

| isomer | enthalpy above the lowest of these (kcal/mol) |
| --- | --- |
| C#CCC/C(O)=C/C | 0.0 |
| C#CCC/C(O)=C\C | 1.3 |